**Tautomers (calculated, isolated molecules, 298.15 K, ±0.014 to 0.03 eV)**

{"tautomer_a": "NN=c1ccnc[nH]1", "tautomer_b": "NNc1ccncn1", "delta_h_a_to_b_ev": -0.345, "delta_g_a_to_b_ev": -0.341, "b_at_equilibrium": ">99"}
{"tautomer_a": "NN=c1cc[nH]cn1", "tautomer_b": "NNc1ccncn1", "delta_h_a_to_b_ev": -0.426, "delta_g_a_to_b_ev": -0.432, "b_at_equilibrium": ">99"}
{"tautomer_a": "NN=c1cc[nH]n1C(=O)OC1CCC(=C(O)O)C1", "tautomer_b": "NNc1ccnn1C(=O)OC1CCC(C(=O)O)C1", "delta_h_a_to_b_ev": -1.831, "delta_g_a_to_b_ev": -1.805, "b_at_equilibrium": ">99"}
{"tautomer_a": "NNc1ccnn1C(=O)OC1CCC(=C(O)O)C1", "tautomer_b": "NNc1ccnn1C(=O)OC1CCC(C(=O)O)C1", "delta_h_a_to_b_ev": -1.164, "delta_g_a_to_b_ev": -1.146, "b_at_equilibrium": ">99"}
{"tautomer_a": "NN=c1cc[nH]n1C(=O)OC1CCC(C(=O)O)C1", "tautomer_b": "NNc1ccnn1C(=O)OC1CCC(C(=O)O)C1", "delta_h_a_to_b_ev": -0.802, "delta_g_a_to_b_ev": -0.778, "b_at_equilibrium": ">99"}
{"tautomer_a": "NN=C1CC=NN1C(=O)OC1CCC(=C(O)O)C1", "tautomer_b": "NNc1ccnn1C(=O)OC1CCC(C(=O)O)C1", "delta_h_a_to_b_ev": -1.496, "delta_g_a_to_b_ev": -1.481, "b_at_equilibrium": ">99"}
{"tautomer_a": "NN=C1CC=NO1", "tautomer_b": "NNc1ccno1", "delta_h_a_to_b_ev": -0.203, "delta_g_a_to_b_ev": -0.200, "b_at_equilibrium": ">99"}
{"tautomer_a": "NN=c1cc[nH]o1", "tautomer_b": "NNc1ccno1", "delta_h_a_to_b_ev": -0.580, "delta_g_a_to_b_ev": -0.586, "b_at_equilibrium": ">99"}